Calculated conformers (isolated molecules, atoms numbered as in the SMILES, hydrogens last, from a machine-learned potential, ±0.4 kJ/mol)

**O=C(O)[C@H](COc1ccccc1)c1ccncc1**

conformer: shape | relative energy (kJ/mol)
1: O1-C2-O3-H19 0°; O1-C2-C4-C5 41°; C2-C4-C5-O6 65°; C4-C5-O6-C7 -177°; C5-O6-C7-C8 178° | 0.00
2: O1-C2-O3-H19 1°; O1-C2-C4-C5 22°; C2-C4-C5-O6 174°; C4-C5-O6-C7 179°; C5-O6-C7-C8 1° | 2.14
3: O1-C2-O3-H19 0°; O1-C2-C4-C5 41°; C2-C4-C5-O6 67°; C4-C5-O6-C7 77°; C5-O6-C7-C8 -175° | 3.41
4: O1-C2-O3-H19 1°; O1-C2-C4-C5 -134°; C2-C4-C5-O6 58°; C4-C5-O6-C7 -176°; C5-O6-C7-C8 -2° | 4.57
5: O1-C2-O3-H19 -2°; O1-C2-C4-C5 121°; C2-C4-C5-O6 -55°; C4-C5-O6-C7 -179°; C5-O6-C7-C8 179° | 6.40

**CN(C)/C=C/C=C/C=C\B(O)O**

1: C1-N2-C4-C5 151°; C4-C5-C6-C7 -179°; C6-C7-C8-C9 -180°; C8-C9-B10-O11 0°; C9-B10-O11-H25 180° | 0.00
2: C1-N2-C4-C5 -9°; C4-C5-C6-C7 179°; C6-C7-C8-C9 -177°; C8-C9-B10-O11 37°; C9-B10-O11-H25 4° | 10.15
3: C1-N2-C4-C5 7°; C4-C5-C6-C7 -20°; C6-C7-C8-C9 -178°; C8-C9-B10-O11 -178°; C9-B10-O11-H25 0° | 11.39
4: C1-N2-C4-C5 -150°; C4-C5-C6-C7 -180°; C6-C7-C8-C9 -179°; C8-C9-B10-O11 178°; C9-B10-O11-H25 -180° | 12.69
5: C1-N2-C4-C5 -150°; C4-C5-C6-C7 23°; C6-C7-C8-C9 -177°; C8-C9-B10-O11 37°; C9-B10-O11-H25 5° | 21.77

**CN(C)/C=C/C=C\C=C\B(O)O**

1: C1-N2-C4-C5 9°; C4-C5-C6-C7 180°; C6-C7-C8-C9 -180°; C8-C9-B10-O11 1°; C9-B10-O11-H25 -180° | 0.00
2: C1-N2-C4-C5 -9°; C4-C5-C6-C7 179°; C6-C7-C8-C9 -180°; C8-C9-B10-O11 1°; C9-B10-O11-H25 0° | 2.77
3: C1-N2-C4-C5 149°; C4-C5-C6-C7 -37°; C6-C7-C8-C9 171°; C8-C9-B10-O11 -8°; C9-B10-O11-H25 -3° | 22.27
4: C1-N2-C4-C5 151°; C4-C5-C6-C7 178°; C6-C7-C8-C9 -34°; C8-C9-B10-O11 -17°; C9-B10-O11-H25 -4° | 23.83
5: C1-N2-C4-C5 -6°; C4-C5-C6-C7 34°; C6-C7-C8-C9 -171°; C8-C9-B10-O11 180°; C9-B10-O11-H25 179° | 25.57

**N#C[C@H](CCCl)c1ccco1**

1: C2-C3-C4-C5 179°; C3-C4-C5-Cl6 -62°; C2-C3-C7-C8 -119° | 0.00
2: C2-C3-C4-C5 58°; C3-C4-C5-Cl6 63°; C2-C3-C7-C8 -117° | 1.20
3: C2-C3-C4-C5 -62°; C3-C4-C5-Cl6 -179°; C2-C3-C7-C8 3° | 2.46
4: C2-C3-C4-C5 58°; C3-C4-C5-Cl6 179°; C2-C3-C7-C8 -116° | 7.88
5: C2-C3-C4-C5 -62°; C3-C4-C5-Cl6 178°; C2-C3-C7-C8 -130° | 8.70

**CN(C)c1ccc2ccc(C=O)cc2n1**

1: C1-N2-C4-C5 -17°; C9-C10-C11-O12 -1° | 0.00
2: C1-N2-C4-C5 17°; C9-C10-C11-O12 -179° | 4.78

**C1CC[C@]2(Oc3nnno3)SCCC[C@H]2C1**

1: C3-C4-O5-C6 -58°; C4-O5-C6-N7 12°; O5 on C4 axial; S11 on C4 equatorial; C14 on C15 equatorial; C3 on C4 equatorial; O5 on C4 axial; C16 on C15 equatorial | 0.00
2: C3-C4-O5-C6 -77°; C4-O5-C6-N7 -128°; O5 on C4 axial; S11 on C4 equatorial; C14 on C15 equatorial; C3 on C4 equatorial; O5 on C4 axial; C16 on C15 equatorial | 3.54
3: C3-C4-O5-C6 -63°; C4-O5-C6-N7 13° | 14.83
4: C3-C4-O5-C6 -78°; C4-O5-C6-N7 -140° | 21.46